**Conformers (calculated, gas phase, atoms numbered as in the SMILES, hydrogens last, from a machine-learned potential, ±0.004 eV)**

C#CCc1cccc(/C=C\CC(=O)O)c1:

conformer: shape, relative energy (eV)
- 1: C2-C3-C4-C5 -132°; C7-C8-C9-C10 139°; C9-C10-C11-C12 103°; C10-C11-C12-O13 -20°; C11-C12-O14-H26 177°, 0.000
- 2: C2-C3-C4-C5 -74°; C7-C8-C9-C10 -142°; C9-C10-C11-C12 -104°; C10-C11-C12-O13 106°; C11-C12-O14-H26 177°, 0.007
- 3: C2-C3-C4-C5 -87°; C7-C8-C9-C10 141°; C9-C10-C11-C12 106°; C10-C11-C12-O13 -99°; C11-C12-O14-H26 -177°, 0.007
- 4: C2-C3-C4-C5 105°; C7-C8-C9-C10 40°; C9-C10-C11-C12 -105°; C10-C11-C12-O13 105°; C11-C12-O14-H26 177°, 0.022
- 5: C2-C3-C4-C5 -84°; C7-C8-C9-C10 -134°; C9-C10-C11-C12 -104°; C10-C11-C12-O13 18°; C11-C12-O14-H26 -178°, 0.050

C#CCc1cccc(/C=C/P(C)C)c1:

- 1: C2-C3-C4-C5 69°; C7-C8-C9-C10 -168°; C9-C10-P11-C12 -130°, 0.000
- 2: C2-C3-C4-C5 102°; C7-C8-C9-C10 -168°; C9-C10-P11-C12 -127°, 0.003
- 3: C2-C3-C4-C5 83°; C7-C8-C9-C10 -6°; C9-C10-P11-C12 131°, 0.005
- 4: C2-C3-C4-C5 84°; C7-C8-C9-C10 -12°; C9-C10-P11-C12 -133°, 0.006

C#CCc1cccc(/C=C\P(C)C)c1:

- 1: C2-C3-C4-C5 26°; C7-C8-C9-C10 -152°; C9-C10-P11-C12 161°, 0.000
- 2: C2-C3-C4-C5 -113°; C7-C8-C9-C10 161°; C9-C10-P11-C12 -165°, 0.002
- 3: C2-C3-C4-C5 -71°; C7-C8-C9-C10 153°; C9-C10-P11-C12 -160°, 0.010
- 4: C2-C3-C4-C5 19°; C7-C8-C9-C10 27°; C9-C10-P11-C12 62°, 0.012
- 5: C2-C3-C4-C5 112°; C7-C8-C9-C10 -27°; C9-C10-P11-C12 -61°, 0.027

C#CCc1cccc(/C=C/S)c1:

- 1: C2-C3-C4-C5 -98°; C7-C8-C9-C10 168°; C9-C10-S11-H21 -1°, 0.000
- 2: C2-C3-C4-C5 -98°; C7-C8-C9-C10 -13°; C9-C10-S11-H21 -1°, 0.001
- 3: C2-C3-C4-C5 -85°; C7-C8-C9-C10 -174°; C9-C10-S11-H21 0°, 0.001
- 4: C2-C3-C4-C5 97°; C7-C8-C9-C10 -161°; C9-C10-S11-H21 -153°, 0.003
- 5: C2-C3-C4-C5 -92°; C7-C8-C9-C10 -15°; C9-C10-S11-H21 153°, 0.007